Bond lengths and angles, computed (gas phase, atoms numbered as in the SMILES, hydrogens last)

CO[C@H]1CSC[C@@H](SC)N(C(C)C)C1

bond: length (Å)
C1-O2: 1.410
O2-C3: 1.421
C3-C4: 1.517
C4-S5: 1.802
S5-C6: 1.806
C6-C7: 1.525
C7-S8: 1.864
S8-C9: 1.802
C7-N10: 1.422
N10-C11: 1.459
C11-C12: 1.524
C11-C13: 1.529
N10-C14: 1.447
C14-C3: 1.534
C1-H15: 1.086
C1-H16: 1.094
C1-H17: 1.094
C3-H18: 1.095
C4-H19: 1.089
C4-H20: 1.092
C6-H21: 1.088
C6-H22: 1.090
C7-H23: 1.093
C9-H24: 1.088
C9-H25: 1.088
C9-H26: 1.088
C11-H27: 1.092
C12-H28: 1.092
C12-H29: 1.090
C12-H30: 1.089
C13-H31: 1.091
C13-H32: 1.088
C13-H33: 1.090
C14-H34: 1.092
C14-H35: 1.091

angle: value (degrees)
C1-O2-C3: 113.2
O2-C3-C4: 105.2
O2-C3-C14: 109.8
C4-C3-C14: 113.2
C3-C4-S5: 115.7
C4-S5-C6: 100.1
S5-C6-C7: 114.4
C6-C7-S8: 108.5
C6-C7-N10: 113.5
S8-C7-N10: 117.5
C7-S8-C9: 101.8
C7-N10-C11: 117.2
C7-N10-C14: 120.7
C11-N10-C14: 118.2

CO[C@H]1CSC[C@]2(C(C)(C)C)O[C@H]3CN(C)CC[C@@H]3[C@@H]12

bond: length (Å)
C1-O2: 1.411
O2-C3: 1.415
C3-C4: 1.546
C4-S5: 1.812
S5-C6: 1.837
C6-C7: 1.544
C7-C8: 1.569
C8-C9: 1.539
C8-C10: 1.531
C8-C11: 1.530
C7-O12: 1.456
O12-C13: 1.421
C13-C14: 1.508
C14-N15: 1.462
N15-C16: 1.450
N15-C17: 1.462
C17-C18: 1.529
C18-C19: 1.514
C19-C20: 1.511
C20-C3: 1.508
C20-C7: 1.557
C19-C13: 1.513
C1-H21: 1.086
C1-H22: 1.093
C1-H23: 1.094
C3-H24: 1.099
C4-H25: 1.085
C4-H26: 1.090
C6-H27: 1.085
C6-H28: 1.089
C9-H29: 1.091
C9-H30: 1.090
C9-H31: 1.086
C10-H32: 1.087
C10-H33: 1.091
C10-H34: 1.091
C11-H35: 1.091
C11-H36: 1.089
C11-H37: 1.088
C13-H38: 1.098
C14-H39: 1.103
C14-H40: 1.090
C16-H41: 1.101
C16-H42: 1.089
C16-H43: 1.089
C17-H44: 1.091
C17-H45: 1.105
C18-H46: 1.093
C18-H47: 1.091
C19-H48: 1.089
C20-H49: 1.098

angle: value (degrees)
C1-O2-C3: 112.5
O2-C3-C4: 111.7
O2-C3-C20: 110.8
C4-C3-C20: 110.5
C3-C4-S5: 114.7
C4-S5-C6: 104.1
S5-C6-C7: 115.4
C6-C7-C8: 110.9
C6-C7-O12: 109.4
C6-C7-C20: 106.4
C8-C7-O12: 104.5
C8-C7-C20: 122.8
O12-C7-C20: 102.0
C7-C8-C9: 107.8